## Vibrations (calculated, gas phase, harmonic)

### O=C(O)C/C=N\C(=O)C[C@@H]1CO1, C7H9NO4

Frequencies (harmonic, cm-1): 44, 57, 91, 100, 140, 170, 185, 202, 325, 360, 404, 438, 497, 508, 610, 666, 698, 775, 786, 840, 855, 860, 894, 935, 943, 980, 995, 1068, 1083, 1104, 1166, 1172, 1190, 1200, 1258, 1287, 1298, 1302, 1366, 1423, 1426, 1448, 1483, 1490, 1533, 1707, 1718, 1834, 3068, 3085, 3128, 3129, 3132, 3147, 3157, 3230, 3477
Zero-point energy: 4.430 eV
Entropy at 298.15 K (vibrations below 60 cm^-1 counted as 60): 445.3 J/(mol K)
Rotational constants (GHz): 1.740, 0.586, 0.554

### O=C(O)C/C=N\C(=O)CCCl, C6H8ClNO3

Frequencies (harmonic, cm-1): 32, 43, 79, 115, 125, 169, 188, 252, 316, 371, 424, 497, 498, 607, 646, 654, 706, 732, 824, 834, 867, 944, 950, 987, 991, 1056, 1072, 1158, 1190, 1228, 1232, 1290, 1297, 1330, 1395, 1424, 1433, 1464, 1486, 1488, 1707, 1724, 1837, 3049, 3077, 3110, 3124, 3135, 3154, 3178, 3486
Zero-point energy: 3.904 eV
Entropy at 298.15 K (vibrations below 60 cm^-1 counted as 60): 442.2 J/(mol K)
Rotational constants (GHz): 1.636, 0.533, 0.488